One bond to hydrogen stretched or pressed: calculated positions (Å) and forces (kcal/mol/Å, ±0.2); atoms in the order of the SMILES, hydrogens last

molecule                bond    relaxed length (Å)  length (Å)  force on H, away from its neighbour (kcal/mol/Å)  energy above the relaxed shape (kcal/mol)
N#C[C@@H](N)COc1ccccc1  C5–H17  1.092               1.201       -58.9                                             3.6

N#C[C@@H](N)COc1ccccc1

Positions:
N1 0.222 3.131 -2.711
C2 0.228 1.975 -2.716
C3 0.270 0.495 -2.765
N4 1.608 -0.051 -2.903
C5 -0.391 -0.088 -1.529
O6 0.403 0.298 -0.428
C7 -0.009 -0.102 0.812
C8 -1.127 -0.896 1.041
C9 -1.457 -1.243 2.351
C10 -0.686 -0.807 3.418
C11 0.432 -0.011 3.172
C12 0.771 0.343 1.878
H13 -0.324 0.188 -3.628
H14 2.074 0.347 -3.706
H15 2.151 0.187 -2.083
H16 -0.408 -1.176 -1.630
H17 -1.511 0.330 -1.414
H18 -1.742 -1.248 0.227
H19 -2.326 -1.860 2.527
H20 -0.949 -1.080 4.429
H21 1.040 0.338 3.995
H22 1.631 0.965 1.670

Forces:
N1 0.1 1.3 0.0
C2 0.1 -1.5 0.0
C3 -2.4 1.3 -0.3
N4 -0.3 -0.4 1.1
C5 -47.1 19.3 6.9
O6 -3.8 -0.5 -2.4
C7 -0.3 0.0 -0.2
C8 -0.4 -0.3 -0.3
C9 0.4 0.1 0.3
C10 0.0 0.0 0.1
C11 0.2 0.2 0.4
C12 1.0 0.5 0.2
H13 0.4 0.1 0.5
H14 0.1 0.0 -0.4
H15 -0.1 0.1 -0.2
H16 -2.2 0.9 0.7
H17 54.9 -20.5 -6.2
H18 0.3 0.1 0.2
H19 -0.3 -0.1 0.0
H20 -0.1 0.0 -0.1
H21 -0.2 -0.1 -0.2
H22 -0.5 -0.3 0.0